Conformers (computed, gas phase, atoms numbered as in the SMILES, hydrogens last, ±0.1 kcal/mol)

COCN(C=O)CC1CC1

conformer: shape | relative energy (kcal/mol)
1: C1-O2-C3-N4 66°; O2-C3-N4-C5 -108°; C3-N4-C5-O6 177°; C3-N4-C7-C8 -82°; N4-C7-C8-C9 -80° | 0.00
2: C1-O2-C3-N4 -67°; O2-C3-N4-C5 109°; C3-N4-C5-O6 -178°; C3-N4-C7-C8 -83°; N4-C7-C8-C9 -147° | 0.52
3: C1-O2-C3-N4 -67°; O2-C3-N4-C5 111°; C3-N4-C5-O6 -178°; C3-N4-C7-C8 -76°; N4-C7-C8-C9 87° | 0.60
4: C1-O2-C3-N4 68°; O2-C3-N4-C5 -104°; C3-N4-C5-O6 0°; C3-N4-C7-C8 -80°; N4-C7-C8-C9 -152° | 0.94
5: C1-O2-C3-N4 175°; O2-C3-N4-C5 100°; C3-N4-C5-O6 -178°; C3-N4-C7-C8 -85°; N4-C7-C8-C9 -147° | 2.10

CC(=O)O[C@H]1O[C@H]1c1cccs1

1: C1-C2-O4-C5 -177°; C2-O4-C5-O6 93°; O6-C7-C8-C9 -139° | 0.00
2: C1-C2-O4-C5 174°; C2-O4-C5-O6 -149°; O6-C7-C8-C9 16° | 0.13
3: C1-C2-O4-C5 175°; C2-O4-C5-O6 -151°; O6-C7-C8-C9 19° | 0.14
4: C1-C2-O4-C5 -179°; C2-O4-C5-O6 97°; O6-C7-C8-C9 15° | 0.63